## Vibrations (calculated, isolated molecules, harmonic)

### C=C(C)CC(=O)C[C@H](O)Br, C7H11BrO2

Frequencies (harmonic, cm-1): 22, 49, 74, 96, 144, 179, 221, 280, 304, 346, 371, 411, 465, 490, 555, 603, 669, 700, 741, 823, 846, 922, 951, 952, 983, 1002, 1038, 1074, 1125, 1135, 1218, 1237, 1248, 1299, 1317, 1324, 1408, 1423, 1446, 1452, 1471, 1491, 1494, 1499, 1703, 1754, 3022, 3034, 3049, 3098, 3113, 3117, 3135, 3143, 3149, 3233, 3644
Zero-point energy: 4.655 eV
Entropy at 298.15 K (vibrations below 60 cm^-1 counted as 60): 449.0 J/(mol K)
Rotational constants (GHz): 1.281, 0.660, 0.528

### CC(=O)Nc1nnoc1NCc1ncnc2ccccc12, C13H12N6O2

Frequencies (harmonic, cm-1): 21, 28, 41, 49, 62, 100, 100, 130, 153, 175, 193, 200, 243, 279, 322, 356, 368, 422, 444, 455, 468, 500, 527, 537, 561, 578, 611, 619, 634, 656, 657, 705, 716, 743, 771, 789, 807, 834, 882, 886, 902, 970, 981, 985, 995, 1010, 1016, 1026, 1031, 1045, 1060, 1118, 1150, 1182, 1194, 1212, 1256, 1271, 1278, 1294, 1311, 1314, 1366, 1397, 1398, 1409, 1426, 1438, 1468, 1480, 1490, 1492, 1500, 1509, 1543, 1573, 1614, 1623, 1665, 1709, 1740, 3000, 3061, 3063, 3146, 3151, 3187, 3193, 3195, 3208, 3215, 3477, 3649
Zero-point energy: 6.795 eV
Entropy at 298.15 K (vibrations below 60 cm^-1 counted as 60): 574.4 J/(mol K)
Rotational constants (GHz): 0.634, 0.159, 0.128

### C[C@H](CCN)[C@H]1C[C@H]2[C@@H](C1)NCC[C@H]2Cl, C12H23ClN2

Frequencies (harmonic, cm-1): 28, 41, 54, 90, 122, 131, 158, 192, 221, 226, 237, 266, 302, 306, 343, 355, 392, 426, 451, 500, 509, 527, 623, 633, 719, 759, 793, 807, 811, 844, 858, 871, 881, 895, 917, 947, 952, 970, 984, 1017, 1037, 1051, 1061, 1068, 1101, 1105, 1123, 1130, 1146, 1159, 1167, 1186, 1203, 1232, 1239, 1260, 1262, 1278, 1288, 1303, 1313, 1327, 1331, 1334, 1339, 1350, 1356, 1363, 1372, 1387, 1393, 1398, 1405, 1414, 1428, 1482, 1484, 1486, 1498, 1502, 1506, 1511, 1514, 1536, 1658, 2985, 2994, 3015, 3016, 3022, 3025, 3028, 3031, 3032, 3042, 3047, 3055, 3082, 3093, 3105, 3105, 3108, 3111, 3114, 3125, 3496, 3527, 3585
Zero-point energy: 9.422 eV
Entropy at 298.15 K (vibrations below 60 cm^-1 counted as 60): 521.2 J/(mol K)
Rotational constants (GHz): 1.075, 0.275, 0.251

### C[C@H](CCN)[C@H]1C[C@H]2[C@@H](Cl)CCN[C@@H]2C1, C12H23ClN2

Frequencies (harmonic, cm-1): 27, 49, 77, 106, 123, 143, 162, 202, 220, 240, 250, 262, 309, 326, 352, 366, 405, 429, 448, 496, 510, 525, 585, 618, 631, 720, 774, 827, 838, 844, 855, 877, 881, 915, 943, 960, 969, 984, 997, 1007, 1058, 1066, 1082, 1088, 1102, 1114, 1118, 1140, 1159, 1172, 1174, 1187, 1201, 1225, 1243, 1245, 1256, 1269, 1287, 1298, 1314, 1316, 1338, 1342, 1343, 1362, 1364, 1375, 1379, 1386, 1402, 1408, 1416, 1431, 1434, 1473, 1479, 1480, 1497, 1503, 1505, 1508, 1511, 1530, 1661, 2942, 2977, 2990, 2995, 3000, 3012, 3019, 3029, 3041, 3043, 3048, 3073, 3089, 3089, 3095, 3099, 3100, 3103, 3104, 3116, 3506, 3516, 3590
Zero-point energy: 9.427 eV
Entropy at 298.15 K (vibrations below 60 cm^-1 counted as 60): 516.1 J/(mol K)
Rotational constants (GHz): 0.965, 0.270, 0.233